# Tautomers (computed, gas phase, 298.15 K, ±0.5 kcal/mol)

| tautomer A | tautomer B | ΔH (A to B) (kcal/mol) | ΔG (A to B) (kcal/mol) | B at equilibrium (%) |
| --- | --- | --- | --- | --- |
| C#CC1CC(OC(=C)O)CO1 | C#CC1CC(OC(C)=O)CO1 | -26.1 | -26.8 | >99 |